Calculated enthalpies of homolysis (gas phase, 298.15 K, ±0.5 kcal/mol):

CC1CC(Cl)OC1=O:

{"bond": "C-Cl", "radicals_formed": "CC1C[CH]OC1=O + chlorine atom, [Cl]", "enthalpy_of_homolysis_kcal_per_mol": 83.6}
{"bond": "C-C", "radicals_formed": "methyl radical, [CH3] + O=C1[CH]CC(Cl)O1", "enthalpy_of_homolysis_kcal_per_mol": 86.1}
{"bond": "C-H", "radicals_formed": "C[C]1CC(Cl)OC1=O + hydrogen atom, [H]", "enthalpy_of_homolysis_kcal_per_mol": 91.3}
{"bond": "C-H", "radicals_formed": "CC1C[C](Cl)OC1=O + hydrogen atom, [H]", "enthalpy_of_homolysis_kcal_per_mol": 97.8}
{"bond": "C-H", "radicals_formed": "CC1[CH]C(Cl)OC1=O + hydrogen atom, [H]", "enthalpy_of_homolysis_kcal_per_mol": 99.7}
{"bond": "C-H", "radicals_formed": "[CH2]C1CC(Cl)OC1=O + hydrogen atom, [H]", "enthalpy_of_homolysis_kcal_per_mol": 102.5}

CCC1CC(C)C(=O)O1:

{"bond": "C-C", "radicals_formed": "CCC1C[CH]C(=O)O1 + methyl radical, [CH3]", "enthalpy_of_homolysis_kcal_per_mol": 85.5}
{"bond": "C-C", "radicals_formed": "ethyl radical, [CH2]C + CC1C[CH]OC1=O", "enthalpy_of_homolysis_kcal_per_mol": 89.3}
{"bond": "C-C", "radicals_formed": "methyl radical, [CH3] + [CH2]C1CC(C)C(=O)O1", "enthalpy_of_homolysis_kcal_per_mol": 91.2}
{"bond": "C-H", "radicals_formed": "CCC1C[C](C)C(=O)O1 + hydrogen atom, [H]", "enthalpy_of_homolysis_kcal_per_mol": 91.3}
{"bond": "C-H", "radicals_formed": "CC[C]1CC(C)C(=O)O1 + hydrogen atom, [H]", "enthalpy_of_homolysis_kcal_per_mol": 96.3}
{"bond": "C-H", "radicals_formed": "C[CH]C1CC(C)C(=O)O1 + hydrogen atom, [H]", "enthalpy_of_homolysis_kcal_per_mol": 99.9}
{"bond": "C-H", "radicals_formed": "CCC1[CH]C(C)C(=O)O1 + hydrogen atom, [H]", "enthalpy_of_homolysis_kcal_per_mol": 99.9}
{"bond": "C-H", "radicals_formed": "[CH2]CC1CC(C)C(=O)O1 + hydrogen atom, [H]", "enthalpy_of_homolysis_kcal_per_mol": 101.9}
{"bond": "C-H", "radicals_formed": "[CH2]C1CC(CC)OC1=O + hydrogen atom, [H]", "enthalpy_of_homolysis_kcal_per_mol": 102.6}

CCC1CC(N)OC1=O:

{"bond": "C-C", "radicals_formed": "ethyl radical, [CH2]C + NC1C[CH]C(=O)O1", "enthalpy_of_homolysis_kcal_per_mol": 84.7}
{"bond": "C-C", "radicals_formed": "methyl radical, [CH3] + [CH2]C1CC(N)OC1=O", "enthalpy_of_homolysis_kcal_per_mol": 90.4}
{"bond": "C-N", "radicals_formed": "CCC1C[CH]OC1=O + amino radical, [NH2]", "enthalpy_of_homolysis_kcal_per_mol": 91.7}
{"bond": "C-H", "radicals_formed": "CC[C]1CC(N)OC1=O + hydrogen atom, [H]", "enthalpy_of_homolysis_kcal_per_mol": 91.8}
{"bond": "C-H", "radicals_formed": "CCC1C[C](N)OC1=O + hydrogen atom, [H]", "enthalpy_of_homolysis_kcal_per_mol": 96.2}
{"bond": "C-H", "radicals_formed": "C[CH]C1CC(N)OC1=O + hydrogen atom, [H]", "enthalpy_of_homolysis_kcal_per_mol": 99.1}
{"bond": "C-H", "radicals_formed": "CCC1[CH]C(N)OC1=O + hydrogen atom, [H]", "enthalpy_of_homolysis_kcal_per_mol": 99.7}
{"bond": "C-H", "radicals_formed": "[CH2]CC1CC(N)OC1=O + hydrogen atom, [H]", "enthalpy_of_homolysis_kcal_per_mol": 101.5}
{"bond": "N-H", "radicals_formed": "CCC1CC([NH])OC1=O + hydrogen atom, [H]", "enthalpy_of_homolysis_kcal_per_mol": 103.9}

CCC1CC(O)OC1=O:

{"bond": "C-C", "radicals_formed": "ethyl radical, [CH2]C + O=C1[CH]CC(O)O1", "enthalpy_of_homolysis_kcal_per_mol": 84.8}
{"bond": "C-C", "radicals_formed": "methyl radical, [CH3] + [CH2]C1CC(O)OC1=O", "enthalpy_of_homolysis_kcal_per_mol": 90.5}
{"bond": "C-H", "radicals_formed": "CC[C]1CC(O)OC1=O + hydrogen atom, [H]", "enthalpy_of_homolysis_kcal_per_mol": 91.7}
{"bond": "C-H", "radicals_formed": "CCC1C[C](O)OC1=O + hydrogen atom, [H]", "enthalpy_of_homolysis_kcal_per_mol": 97.6}
{"bond": "C-H", "radicals_formed": "C[CH]C1CC(O)OC1=O + hydrogen atom, [H]", "enthalpy_of_homolysis_kcal_per_mol": 99.4}
{"bond": "C-O", "radicals_formed": "CCC1C[CH]OC1=O + hydroxyl radical, [OH]", "enthalpy_of_homolysis_kcal_per_mol": 100.9}
{"bond": "C-H", "radicals_formed": "CCC1[CH]C(O)OC1=O + hydrogen atom, [H]", "enthalpy_of_homolysis_kcal_per_mol": 101.6}
{"bond": "C-H", "radicals_formed": "[CH2]CC1CC(O)OC1=O + hydrogen atom, [H]", "enthalpy_of_homolysis_kcal_per_mol": 101.8}
{"bond": "O-H", "radicals_formed": "CCC1CC([O])OC1=O + hydrogen atom, [H]", "enthalpy_of_homolysis_kcal_per_mol": 107.5}

CCC1CC(S)OC1=O:

{"bond": "C-S", "radicals_formed": "CCC1C[CH]OC1=O + sulfanyl radical, [SH]", "enthalpy_of_homolysis_kcal_per_mol": 73.0}
{"bond": "C-C", "radicals_formed": "ethyl radical, [CH2]C + O=C1[CH]CC(S)O1", "enthalpy_of_homolysis_kcal_per_mol": 84.9}
{"bond": "S-H", "radicals_formed": "CCC1CC([S])OC1=O + hydrogen atom, [H]", "enthalpy_of_homolysis_kcal_per_mol": 88.5}
{"bond": "C-C", "radicals_formed": "methyl radical, [CH3] + [CH2]C1CC(S)OC1=O", "enthalpy_of_homolysis_kcal_per_mol": 90.6}
{"bond": "C-H", "radicals_formed": "CC[C]1CC(S)OC1=O + hydrogen atom, [H]", "enthalpy_of_homolysis_kcal_per_mol": 91.7}
{"bond": "C-H", "radicals_formed": "CCC1C[C](S)OC1=O + hydrogen atom, [H]", "enthalpy_of_homolysis_kcal_per_mol": 94.1}
{"bond": "C-H", "radicals_formed": "C[CH]C1CC(S)OC1=O + hydrogen atom, [H]", "enthalpy_of_homolysis_kcal_per_mol": 99.0}
{"bond": "C-H", "radicals_formed": "CCC1[CH]C(S)OC1=O + hydrogen atom, [H]", "enthalpy_of_homolysis_kcal_per_mol": 99.3}
{"bond": "C-H", "radicals_formed": "[CH2]CC1CC(S)OC1=O + hydrogen atom, [H]", "enthalpy_of_homolysis_kcal_per_mol": 101.6}

CCC1CCC(=O)O1:

{"bond": "C-C", "radicals_formed": "ethyl radical, [CH2]C + O=C1CC[CH]O1", "enthalpy_of_homolysis_kcal_per_mol": 89.2}
{"bond": "C-C", "radicals_formed": "methyl radical, [CH3] + [CH2]C1CCC(=O)O1", "enthalpy_of_homolysis_kcal_per_mol": 91.2}
{"bond": "C-H", "radicals_formed": "CCC1C[CH]C(=O)O1 + hydrogen atom, [H]", "enthalpy_of_homolysis_kcal_per_mol": 95.3}
{"bond": "C-H", "radicals_formed": "CC[C]1CCC(=O)O1 + hydrogen atom, [H]", "enthalpy_of_homolysis_kcal_per_mol": 96.1}
{"bond": "C-H", "radicals_formed": "CCC1[CH]CC(=O)O1 + hydrogen atom, [H]", "enthalpy_of_homolysis_kcal_per_mol": 99.2}
{"bond": "C-H", "radicals_formed": "C[CH]C1CCC(=O)O1 + hydrogen atom, [H]", "enthalpy_of_homolysis_kcal_per_mol": 99.9}
{"bond": "C-H", "radicals_formed": "[CH2]CC1CCC(=O)O1 + hydrogen atom, [H]", "enthalpy_of_homolysis_kcal_per_mol": 101.9}